# Conformers (computed, gas phase, atoms numbered as in the SMILES, hydrogens last, ±0.4 kJ/mol)

## ClC[C@@H]1C[C@@H]1c1ccccc1

| conformer | shape | relative energy (kJ/mol) |
| --- | --- | --- |
| 1 | Cl1-C2-C3-C4 160°; C4-C5-C6-C7 32° | 0.00 |
| 2 | Cl1-C2-C3-C4 -81°; C4-C5-C6-C7 -149° | 1.58 |
| 3 | Cl1-C2-C3-C4 10°; C4-C5-C6-C7 -146° | 13.24 |

## C=CCC#CCCF

| conformer | shape | relative energy (kJ/mol) |
| --- | --- | --- |
| 1 | C1-C2-C3-C4 0°; C5-C6-C7-F8 -179° | 0.00 |
| 2 | C1-C2-C3-C4 0°; C5-C6-C7-F8 -179° | 0.06 |
| 3 | C1-C2-C3-C4 -1°; C5-C6-C7-F8 179° | 0.08 |
| 4 | C1-C2-C3-C4 -122°; C5-C6-C7-F8 -180° | 2.49 |
| 5 | C1-C2-C3-C4 123°; C5-C6-C7-F8 180° | 2.63 |

## CC#C[C@@]12CC[C@@H](/C=N/O)[C@](Br)(OC(F)(F)F)[C@@H]1C[C@@H](C#N)O2

| conformer | shape | relative energy (kJ/mol) |
| --- | --- | --- |
| 1 | C6-C7-C8-N9 -10°; C8-N9-O10-H33 -179°; C7-C11-O13-C14 166°; C11-O13-C14-F15 -88°; C3 on C4 axial; O23 on C4 equatorial; C8 on C7 equatorial; Br12 on C11 axial; O13 on C11 equatorial; C19 on C18 axial | 0.00 |
| 2 | C6-C7-C8-N9 -11°; C8-N9-O10-H33 -179°; C7-C11-O13-C14 165°; C11-O13-C14-F15 -88°; C3 on C4 axial; O23 on C4 equatorial; C8 on C7 equatorial; Br12 on C11 axial; O13 on C11 equatorial; C19 on C18 axial | 0.29 |
| 3 | C6-C7-C8-N9 -114°; C8-N9-O10-H33 179°; C7-C11-O13-C14 167°; C11-O13-C14-F15 35°; C3 on C4 axial; O23 on C4 equatorial; C8 on C7 equatorial; Br12 on C11 axial; O13 on C11 equatorial; C19 on C18 axial | 0.57 |
| 4 | C6-C7-C8-N9 -112°; C8-N9-O10-H33 179°; C7-C11-O13-C14 172°; C11-O13-C14-F15 -91° | 1.37 |
| 5 | C6-C7-C8-N9 -6°; C8-N9-O10-H33 -180°; C7-C11-O13-C14 166°; C11-O13-C14-F15 -86° | 10.33 |

## CC#C[C@@]12CC[C@@H](/C=N\O)[C@@](Br)(OC(F)(F)F)[C@@H]1C[C@@H](C#N)O2

| conformer | shape | relative energy (kJ/mol) |
| --- | --- | --- |
| 1 | C6-C7-C8-N9 -81°; C8-N9-O10-H33 -178°; C7-C11-O13-C14 -162°; C11-O13-C14-F15 -35°; C3 on C4 axial; O23 on C4 equatorial; C8 on C7 equatorial; Br12 on C11 equatorial; O13 on C11 axial; C19 on C18 axial | 0.00 |
| 2 | C6-C7-C8-N9 -81°; C8-N9-O10-H33 -178°; C7-C11-O13-C14 -162°; C11-O13-C14-F15 -155°; C3 on C4 axial; O23 on C4 equatorial; C8 on C7 equatorial; Br12 on C11 equatorial; O13 on C11 axial; C19 on C18 axial | 0.25 |
| 3 | C6-C7-C8-N9 -79°; C8-N9-O10-H33 -176°; C7-C11-O13-C14 -69°; C11-O13-C14-F15 35°; C3 on C4 equatorial; O23 on C4 axial; C8 on C7 axial; Br12 on C11 axial; O13 on C11 equatorial; C19 on C18 equatorial | 1.53 |
| 4 | C6-C7-C8-N9 -73°; C8-N9-O10-H33 -177°; C7-C11-O13-C14 167°; C11-O13-C14-F15 167° | 17.87 |
| 5 | C6-C7-C8-N9 -122°; C8-N9-O10-H33 -179°; C7-C11-O13-C14 -52°; C11-O13-C14-F15 -162°; C3 on C4 axial; O23 on C4 equatorial; C8 on C7 equatorial; Br12 on C11 equatorial; O13 on C11 axial; C19 on C18 axial | 19.56 |

## CC#C[C@@]12CC[C@@H](/C=N\O)[C@@](Br)(OC(F)(F)F)[C@H]1C[C@@H](C#N)O2

| conformer | shape | relative energy (kJ/mol) |
| --- | --- | --- |
| 1 | C6-C7-C8-N9 -80°; C8-N9-O10-H33 -178°; C7-C11-O13-C14 -149°; C11-O13-C14-F15 -41°; C3 on C4 axial; O23 on C4 equatorial; C8 on C7 equatorial; Br12 on C11 equatorial; O13 on C11 axial; C19 on C18 equatorial | 0.00 |
| 2 | C6-C7-C8-N9 -116°; C8-N9-O10-H33 -179°; C7-C11-O13-C14 -47°; C11-O13-C14-F15 77°; C3 on C4 axial; O23 on C4 equatorial; C8 on C7 equatorial; Br12 on C11 equatorial; O13 on C11 axial; C19 on C18 equatorial | 10.24 |
| 3 | C6-C7-C8-N9 -118°; C8-N9-O10-H33 -179°; C7-C11-O13-C14 -47°; C11-O13-C14-F15 -45°; C3 on C4 axial; O23 on C4 equatorial; C8 on C7 equatorial; Br12 on C11 equatorial; O13 on C11 axial; C19 on C18 equatorial | 10.31 |

## CC#C[C@@]12CC[C@@H](/C=N\O)[C@](Br)(OC(F)(F)F)[C@@H]1C[C@H](C#N)O2

| conformer | shape | relative energy (kJ/mol) |
| --- | --- | --- |
| 1 | C6-C7-C8-N9 -78°; C8-N9-O10-H33 -177°; C7-C11-O13-C14 168°; C11-O13-C14-F15 35°; C3 on C4 axial; O23 on C4 equatorial; C8 on C7 equatorial; Br12 on C11 axial; O13 on C11 equatorial; C19 on C18 axial | 0.00 |
| 2 | C6-C7-C8-N9 -78°; C8-N9-O10-H33 -178°; C7-C11-O13-C14 168°; C11-O13-C14-F15 -88°; C3 on C4 axial; O23 on C4 equatorial; C8 on C7 equatorial; Br12 on C11 axial; O13 on C11 equatorial; C19 on C18 axial | 0.01 |
| 3 | C6-C7-C8-N9 -111°; C8-N9-O10-H33 -179°; C7-C11-O13-C14 43°; C11-O13-C14-F15 42° | 16.00 |
| 4 | C6-C7-C8-N9 20°; C8-N9-O10-H33 179°; C7-C11-O13-C14 166°; C11-O13-C14-F15 35°; C3 on C4 axial; O23 on C4 equatorial; C8 on C7 equatorial; Br12 on C11 axial; O13 on C11 equatorial; C19 on C18 axial | 18.06 |